Enthalpies of isomers (calculated, gas phase, 298.15 K)

**C4H8FNOSi (±0.016 eV)**

isomer                  relative enthalpy (eV)
O=C(C[SiH3])/N=C/CF     1.059
N#CCCO[SiH2]CF          0.000
N#C[C@@](O)([SiH3])CCF  1.172
N#C[C@@](O)(CF)C[SiH3]  1.013

**C10H18N2O (±0.02 eV)**

isomer                                     relative enthalpy (eV)
NC(=O)[C@@H]1CC[C@H]2CCNCC[C@H]21          0.000
C[C@@H]1CC[C@@H]2NC[C@@H](C=O)NC[C@@H]12   1.184
O/N=C/[C@@H]1CCC[C@@H]2CCN[C@@H]2C1        2.227
OCC[C@@H]1C[C@@H]2C[C@H]3NC[C@H]3N[C@H]12  2.432

**C17H22O2 (±0.013 eV)**

isomer                                       relative enthalpy (eV)
O=C(O[C@@H]1CC[C@H]2CCCC[C@H]2C1)c1ccccc1    0.126
O=C(O[C@@H]1CC[C@H]2CCCC[C@@H]2C1)c1ccccc1   0.000
O=C(O[C@@H]1CC[C@@H]2CCCC[C@@H]2C1)c1ccccc1  0.361
O=C(O[C@@H]1CC[C@@H]2CCCC[C@H]2C1)c1ccccc1   0.286

**C11H18O2S (±0.01 eV)**

isomer                                  relative enthalpy (eV)
CC(=O)O[C@@H]1CC[C@@H](C2CC2)C[C@H]1S   0.029
CC(=O)O[C@@H]1CC[C@H](C2CC2)C[C@@H]1S   0.000
CC(=O)O[C@@H]1CC[C@@H](C2CC2)C[C@@H]1S  0.028
CC(=O)O[C@@H]1CC[C@H](C2CC2)C[C@H]1S    0.116